Acidities of CC(=O)CC(O)c1cccs1, computed (gas phase, 298.15 K, machine-learned potential, ±0.5 kcal/mol)

ion formed	atom	deprotonation enthalpy (kcal/mol)
[CH2-]C(=O)CC(O)c1cccs1	C	351.1
CC(=O)[CH-]C(O)c1cccs1	C	352.0
CC(=O)CC([O-])c1cccs1	O	356.2